## Acidities of NCOCCCO, computed (gas phase, 298.15 K, ±0.019 eV)

| ion formed | atom | deprotonation enthalpy (eV) |
| --- | --- | --- |
| NCOCCC[O-] | O | 16.211 |